## Computed bond dissociation enthalpies (gas phase, 298.15 K, some bonds left out, machine-learned potential, ±0.02 eV)

### CNc1nc(NCNC(C)=O)c(N)nc1Nc1cnccn1

bond: radicals formed | bond dissociation enthalpy (eV)
- C-N: [CH3] + CC(=O)NCNc1nc([NH])c(Nc2cnccn2)nc1N | 2.883
- C-N: C[NH] + CC(=O)NCNc1n[c]c(Nc2cnccn2)nc1N | 4.337
- C-N: CNc1n[c]c(N)nc1Nc1cnccn1 + CC(=O)NC[NH] | 4.531
- C-N: CNc1nc([NH])c(N)nc1Nc1cnccn1 + [CH2]NC(C)=O | 2.618
- C-N: [CH2]Nc1nc(NC)c(Nc2cnccn2)nc1N + CC([NH])=O | 4.013
- C-N: CNc1nc(NC[NH])c(N)nc1Nc1cnccn1 + C[C]=O | 4.322
- C-C: CNc1nc(NCN[C]=O)c(N)nc1Nc1cnccn1 + [CH3] | 3.857
- C-N: CNc1nc(NCNC(C)=O)[c]nc1Nc1cnccn1 + [NH2] | 4.516
- C-N: CNc1[c]nc(N)c(NCNC(C)=O)n1 + [NH]c1cnccn1 | 3.983
- C-N: CNc1nc(NCNC(C)=O)c(N)nc1[NH] + [c]1cnccn1 | 3.674
- C-H: [CH2]Nc1nc(NCNC(C)=O)c(N)nc1Nc1cnccn1 + [H] | 3.966
- N-H: C[N]c1nc(NCNC(C)=O)c(N)nc1Nc1cnccn1 + [H] | 3.277
- N-H: CNc1nc([N]CNC(C)=O)c(N)nc1Nc1cnccn1 + [H] | 3.493
- C-H: CNc1nc(N[CH]NC(C)=O)c(N)nc1Nc1cnccn1 + [H] | 4.307
- C-H: [CH2]C(=O)NCNc1nc(NC)c(Nc2cnccn2)nc1N + [H] | 4.258
- N-H: CNc1nc(NCNC(C)=O)c([NH])nc1Nc1cnccn1 + [H] | 3.475
- N-H: CNc1nc(NCNC(C)=O)c(N)nc1[N]c1cnccn1 + [H] | 3.322
- C-H: CNc1nc(NCNC(C)=O)c(N)nc1Nc1[c]nccn1 + [H] | 4.626
- C-H: CNc1nc(NCNC(C)=O)c(N)nc1Nc1cn[c]cn1 + [H] | 4.725
- C-H: CNc1nc(NCNC(C)=O)c(N)nc1Nc1cnc[c]n1 + [H] | 4.666

### COC=NO

- C-O: [CH3] + [O]C=NO | 2.556
- C-O: C[O] + [CH]=NO | 4.267
- N-O: COC=[N] + [OH] | 2.718
- C-H: [CH2]OC=NO + [H] | 4.316
- C-H: CO[C]=NO + [H] | 4.719
- O-H: COC=N[O] + [H] | 3.885

### N#CCC(=N)OCC=O

- C-C: [C]#N + [CH2]C(=N)OCC=O | 4.798
- C-C: [CH2]C#N + N=[C]OCC=O | 3.687
- C-O: N#CC[C]=N + [O]CC=O | 4.273
- C-O: N#CCC(=N)[O] + [CH2]C=O | 3.105
- C-C: [CH2]OC(=N)CC#N + [CH]=O | 3.445
- C-H: N#C[CH]C(=N)OCC=O + [H] | 3.827
- N-H: [N]=C(CC#N)OCC=O + [H] | 4.345
- C-H: N#CCC(=N)O[CH]C=O + [H] | 3.875
- C-H: N#CCC(=N)OC[C]=O + [H] | 3.885